Calculated electron affinities of radicals (isolated molecules, 298.15 K, ±0.6 kcal/mol)

radical: anion | electron affinity (kcal/mol)
[O]c1c[nH]c2cc(C(=O)O)ccc12: O=C(O)c1ccc2c([O-])c[nH]c2c1 | 44.2
[O]Cc1c[nH]c2cc(C(=O)O)ccc12: O=C(O)c1ccc2c(C[O-])c[nH]c2c1 | 52.1
O=C(O)c1ccc2c(c1)[N]C=C2O: O=C(O)c1ccc2c(O)c[n-]c2c1 | 58.7
O=C(O)c1ccc2c(c1)[N]C=C2C1CC1: O=C(O)c1ccc2c(C3CC3)c[n-]c2c1 | 62.4
O=C(O)c1ccc2c(c1)[N]C=C2F: O=C(O)c1ccc2c(F)c[n-]c2c1 | 66.9
O=C(O)c1ccc2c(c1)[N]C=C2S: O=C(O)c1ccc2c(S)c[n-]c2c1 | 67.4
O=C(O)c1ccc2c(c1)[N]C=C2c1ccccc1: O=C(O)c1ccc2c(-c3ccccc3)c[n-]c2c1 | 67.6
O=C(O)c1ccc2c(c1)[N]C=C2Cl: O=C(O)c1ccc2c(Cl)c[n-]c2c1 | 70.3
O=C(O)c1ccc2c(c1)[N]C=C2CO: O=C(O)c1ccc2c(CO)c[n-]c2c1 | 70.9
O=CC1=C[N]c2cc(Br)ccc21: O=Cc1c[n-]c2cc(Br)ccc12 | 79.6
[O]C(=O)c1ccc2c(C3CC3)c[nH]c2c1: O=C([O-])c1ccc2c(C3CC3)c[nH]c2c1 | 80.0
O=C(O)C1=C[N]c2cc(C(=O)O)ccc21: O=C(O)c1ccc2c(C(=O)O)c[n-]c2c1 | 81.3
O=C(O)c1ccc2c(c1)[N]C=C2C(F)(F)F: O=C(O)c1ccc2c(C(F)(F)F)c[n-]c2c1 | 81.5
[O]C(=O)c1ccc2c(-c3ccccc3)c[nH]c2c1: O=C([O-])c1ccc2c(-c3ccccc3)c[nH]c2c1 | 82.1
[O]C(=O)c1ccc2c(O)c[nH]c2c1: O=C([O-])c1ccc2c(O)c[nH]c2c1 | 82.4
O=CC1=C[N]c2cc(C(=O)O)ccc21: O=Cc1c[n-]c2cc(C(=O)O)ccc12 | 82.4
[O]C(=O)c1ccc2c(CO)c[nH]c2c1: O=C([O-])c1ccc2c(CO)c[nH]c2c1 | 82.6
[O]C(=O)c1ccc2c(S)c[nH]c2c1: O=C([O-])c1ccc2c(S)c[nH]c2c1 | 83.2
[O]C(=O)c1ccc2c(F)c[nH]c2c1: O=C([O-])c1ccc2c(F)c[nH]c2c1 | 83.5
[O]C(=O)c1ccc2c(Cl)c[nH]c2c1: O=C([O-])c1ccc2c(Cl)c[nH]c2c1 | 84.0
[O]C(=O)c1ccc2c(C(=O)O)c[nH]c2c1: O=C([O-])c1ccc2c(C(=O)O)c[nH]c2c1 | 84.7
[O]C(=O)c1c[nH]c2cc(C(=O)O)ccc12: O=C(O)c1ccc2c(C(=O)[O-])c[nH]c2c1 | 85.3
[O]C(=O)c1ccc2c(C=O)c[nH]c2c1: O=Cc1c[nH]c2cc(C(=O)[O-])ccc12 | 85.6
[O]C(=O)c1ccc2c(C(F)(F)F)c[nH]c2c1: O=C([O-])c1ccc2c(C(F)(F)F)c[nH]c2c1 | 86.4
O=C(O)C1=C[N]c2cc([N+](=O)[O-])ccc21: O=C(O)c1c[n-]c2cc([N+](=O)[O-])ccc12 | 87.8
[O]C(=O)c1c[nH]c2cc([N+](=O)[O-])ccc12: O=C([O-])c1c[nH]c2cc([N+](=O)[O-])ccc12 | 90.1